**Bond dissociation enthalpies (computed, gas phase, 298.15 K, ±2 kJ/mol)**

CC(=O)CNC(=O)OCN

bond: radicals formed; bond dissociation enthalpy (kJ/mol)
- C-C: acetyl radical (C[C]=O) + [CH2]NC(=O)OCN; 324
- C-H: CC(=O)[CH]NC(=O)OCN + hydrogen atom ([H]); 341
- C-C: methyl radical ([CH3]) + NCOC(=O)NC[C]=O; 363
- C-O: CC(=O)CNC([O])=O + [CH2]N; 370
- C-N: [CH2]C(C)=O + [NH]C(=O)OCN; 381
- C-N: [CH2]OC(=O)NCC(C)=O + amino radical ([NH2]); 383
- C-H: [CH2]C(=O)CNC(=O)OCN + hydrogen atom ([H]); 405
- C-H: CC(=O)CNC(=O)O[CH]N + hydrogen atom ([H]); 411
- C-O: CC(=O)CN[C]=O + NC[O]; 418
- C-N: CC(=O)C[NH] + NCO[C]=O; 427
- N-H: CC(=O)CNC(=O)OC[NH] + hydrogen atom ([H]); 435
- N-H: CC(=O)C[N]C(=O)OCN + hydrogen atom ([H]); 454

CC(=O)CNC(=O)OCN(C)C

- C-C: acetyl radical (C[C]=O) + [CH2]NC(=O)OCN(C)C; 328
- C-H: CC(=O)[CH]NC(=O)OCN(C)C + hydrogen atom ([H]); 335
- C-N: C[N]COC(=O)NCC(C)=O + methyl radical ([CH3]); 343
- C-N: [CH2]OC(=O)NCC(C)=O + C[N]C; 348
- C-O: CC(=O)CNC([O])=O + [CH2]N(C)C; 357
- C-C: methyl radical ([CH3]) + CN(C)COC(=O)NC[C]=O; 362
- C-N: [CH2]C(C)=O + CN(C)COC([NH])=O; 378
- C-H: [CH2]N(C)COC(=O)NCC(C)=O + hydrogen atom ([H]); 393
- C-H: CC(=O)CNC(=O)O[CH]N(C)C + hydrogen atom ([H]); 402
- C-H: [CH2]C(=O)CNC(=O)OCN(C)C + hydrogen atom ([H]); 403
- C-O: CC(=O)CN[C]=O + CN(C)C[O]; 414
- C-N: CC(=O)C[NH] + CN(C)CO[C]=O; 418
- N-H: CC(=O)C[N]C(=O)OCN(C)C + hydrogen atom ([H]); 455